# Computed conformers (isolated molecules, atoms numbered as in the SMILES, hydrogens last, ±0.4 kJ/mol)

## C#C/C=C\C=C/c1ccc(Cl)cc1

conformer	shape	ΔE (kJ/mol)
1	C3-C4-C5-C6 175°; C5-C6-C7-C8 -40°	0.00
2	C3-C4-C5-C6 48°; C5-C6-C7-C8 -146°	17.43

## C#C/C=C\C=C\c1ccc(Cl)cc1

conformer	shape	ΔE (kJ/mol)
1	C3-C4-C5-C6 180°; C5-C6-C7-C8 -180°	0.00
2	C3-C4-C5-C6 14°; C5-C6-C7-C8 -167°	15.79

## C#C/C=C/C=C/c1ccc(F)cc1

conformer	shape	ΔE (kJ/mol)
1	C3-C4-C5-C6 -179°; C5-C6-C7-C8 1°	0.00
2	C3-C4-C5-C6 -29°; C5-C6-C7-C8 -14°	14.08

## C#C/C=C/C=C\c1ccc(F)cc1

conformer	shape	ΔE (kJ/mol)
1	C3-C4-C5-C6 -174°; C5-C6-C7-C8 40°	0.00
2	C3-C4-C5-C6 39°; C5-C6-C7-C8 -143°	17.31

## C#C/C=C\C=C/c1ccc(F)cc1

conformer	shape	ΔE (kJ/mol)
1	C3-C4-C5-C6 -175°; C5-C6-C7-C8 -142°	0.00
2	C3-C4-C5-C6 -48°; C5-C6-C7-C8 145°	17.82

## C#C/C=C\C=C\c1ccc(F)cc1

conformer	shape	ΔE (kJ/mol)
1	C3-C4-C5-C6 180°; C5-C6-C7-C8 2°	0.00
2	C3-C4-C5-C6 -15°; C5-C6-C7-C8 -12°	15.83